**Calculated interaction energies (isolated molecules, molecules kept rigid in the shapes that they have in contact, zero with the same shapes far apart, machine-learned potential, ±0.004 eV)**

**CCF and phenol (Oc1ccccc1), F···H**

distance (Å): energy (eV)
1.52: -0.078
1.72: -0.234
1.92: -0.267
2.12: -0.250
2.32: -0.217
2.62: -0.166
2.92: -0.124
3.42: -0.078
3.92: -0.050
4.92: -0.024
5.92: -0.013
7.92: -0.005

**c1cnc[nH]1 and bromine (BrBr), N···Br**

2.09: -0.144
2.29: -0.373
2.49: -0.422
2.69: -0.394
2.89: -0.339
3.19: -0.251
3.49: -0.179
3.99: -0.101
4.49: -0.059
5.49: -0.022
6.49: -0.007
8.49: -0.002

**C[C@@H]([SiH3])CC=O and acetonitrile (CC#N), O···C**

2.71: -0.144
2.91: -0.231
3.11: -0.251
3.31: -0.239
3.51: -0.214
3.81: -0.172
4.11: -0.135
4.61: -0.090
5.11: -0.060
6.11: -0.029
7.11: -0.017
9.11: -0.007

**C[S@@](=O)CS and hydrogen cyanide (C#N), O···H**

1.54: -0.136
1.74: -0.289
1.94: -0.321
2.14: -0.303
2.34: -0.267
2.64: -0.208
2.94: -0.159
3.44: -0.103
3.94: -0.069
4.94: -0.035
5.94: -0.021
7.94: -0.009

**COCCCO and 2-pyridone (O=c1cccc[nH]1), O···H**

1.42: -0.172
1.62: -0.446
1.82: -0.506
2.02: -0.475
2.22: -0.414
2.52: -0.317
2.82: -0.238
3.32: -0.148
3.82: -0.096
4.82: -0.045
5.82: -0.025
7.82: -0.010

**phenol (Oc1ccccc1) and phenol (Oc1ccccc1), O···H**

1.50: -0.090
1.70: -0.260
1.90: -0.297
2.10: -0.278
2.30: -0.241
2.60: -0.183
2.90: -0.135
3.40: -0.082
3.90: -0.051
4.90: -0.023
5.90: -0.012
7.90: -0.005